Conformers (computed, isolated molecules, atoms numbered as in the SMILES, hydrogens last, machine-learned potential, ±0.4 kJ/mol)

CN[C@](NO)(OC(=O)[C@H]1C[C@H](O)[C@@H](Cl)[C@@H]2S[C@]21O)[P@](C)CS

conformer	shape	ΔE (kJ/mol)
1	C1-N2-C3-N4 43°; N2-C3-N4-O5 49°; C3-N4-O5-H28 120°; N2-C3-O6-C7 83°; C3-O6-C7-O8 8°; C7 on C9 axial; O12 on C11 equatorial; Cl14 on C13 equatorial; S16 on C15 equatorial; S16 on C17 equatorial; O18 on C17 axial; hydrogen bond N4-H···O8 2.01 Å	0.00
2	C1-N2-C3-N4 -53°; N2-C3-N4-O5 -52°; C3-N4-O5-H28 -114°; N2-C3-O6-C7 36°; C3-O6-C7-O8 -11°; C7 on C9 axial; O12 on C11 equatorial; Cl14 on C13 equatorial; S16 on C15 equatorial; S16 on C17 equatorial; O18 on C17 axial; hydrogen bond N2-H···O8 1.98 Å	3.24
3	C1-N2-C3-N4 50°; N2-C3-N4-O5 65°; C3-N4-O5-H28 -127°; N2-C3-O6-C7 176°; C3-O6-C7-O8 0°; C7 on C9 axial; O12 on C11 equatorial; Cl14 on C13 equatorial; S16 on C15 equatorial; S16 on C17 equatorial; O18 on C17 axial; hydrogen bond N4-H···O8 2.12 Å	10.51
4	C1-N2-C3-N4 70°; N2-C3-N4-O5 -45°; C3-N4-O5-H28 -68°; N2-C3-O6-C7 103°; C3-O6-C7-O8 -5°; C7 on C9 axial; O12 on C11 equatorial; Cl14 on C13 equatorial; S16 on C15 equatorial; S16 on C17 equatorial; O18 on C17 axial; hydrogen bond O5-H···O8 1.76 Å	11.00
5	C1-N2-C3-N4 -74°; N2-C3-N4-O5 -41°; C3-N4-O5-H28 28°; N2-C3-O6-C7 173°; C3-O6-C7-O8 16°; C7 on C9 axial; O12 on C11 equatorial; Cl14 on C13 equatorial; S16 on C15 equatorial; S16 on C17 equatorial; O18 on C17 axial; hydrogen bond O5-H···N2 1.97 Å	25.85

CN[C@](NO)(SC)[P@](C)c1nnno1

conformer	shape	ΔE (kJ/mol)
1	C1-N2-C3-N4 54°; N2-C3-N4-O5 50°; C3-N4-O5-H20 110°; N2-C3-S6-C7 -44°; N2-C3-P8-C9 -50°; hydrogen bond O5-H···N11 2.17 Å	0.00
2	C1-N2-C3-N4 53°; N2-C3-N4-O5 162°; C3-N4-O5-H20 -108°; N2-C3-S6-C7 168°; N2-C3-P8-C9 31°; hydrogen bond O5-H···N11 2.04 Å	6.97
3	C1-N2-C3-N4 57°; N2-C3-N4-O5 -76°; C3-N4-O5-H20 121°; N2-C3-S6-C7 163°; N2-C3-P8-C9 37°	10.35
4	C1-N2-C3-N4 -77°; N2-C3-N4-O5 -48°; C3-N4-O5-H20 31°; N2-C3-S6-C7 138°; N2-C3-P8-C9 166°; hydrogen bond O5-H···N2 2.04 Å	10.41
5	C1-N2-C3-N4 177°; N2-C3-N4-O5 -56°; C3-N4-O5-H20 127°; N2-C3-S6-C7 53°; N2-C3-P8-C9 -58°; hydrogen bond N4-H···N11 2.19 Å	12.91

CN[C@](NO)(SC)[P@@](C)c1nnno1

conformer	shape	ΔE (kJ/mol)
1	C1-N2-C3-N4 62°; N2-C3-N4-O5 77°; C3-N4-O5-H20 -103°; N2-C3-S6-C7 -47°; N2-C3-P8-C9 -159°	0.00
2	C1-N2-C3-N4 -173°; N2-C3-N4-O5 63°; C3-N4-O5-H20 -132°; N2-C3-S6-C7 52°; N2-C3-P8-C9 85°; hydrogen bond N4-H···N11 2.06 Å	4.50
3	C1-N2-C3-N4 59°; N2-C3-N4-O5 -155°; C3-N4-O5-H20 -126°; N2-C3-S6-C7 -40°; N2-C3-P8-C9 -166°; hydrogen bond N2-H···N11 2.11 Å	8.59
4	C1-N2-C3-N4 178°; N2-C3-N4-O5 63°; C3-N4-O5-H20 -127°; N2-C3-S6-C7 50°; N2-C3-P8-C9 -35°	9.80
5	C1-N2-C3-N4 169°; N2-C3-N4-O5 -56°; C3-N4-O5-H20 -117°; N2-C3-S6-C7 -88°; N2-C3-P8-C9 -157°	11.09

CN[C@H](NOC(C)C)S[C@H]1CN[C@@H]2[C@H]1[C@H](O)[C@@]2(C)Cl

conformer	shape	ΔE (kJ/mol)
1	C1-N2-C3-N4 -174°; N2-C3-N4-O5 83°; C3-N4-O5-C6 -137°; N4-O5-C6-C7 63°; N2-C3-S9-C10 -150°	0.00
2	C1-N2-C3-N4 63°; N2-C3-N4-O5 56°; C3-N4-O5-C6 132°; N4-O5-C6-C7 172°; N2-C3-S9-C10 -164°	4.43
3	C1-N2-C3-N4 -61°; N2-C3-N4-O5 -67°; C3-N4-O5-C6 135°; N4-O5-C6-C7 69°; N2-C3-S9-C10 -64°; hydrogen bond O16-H···N12 2.16 Å	4.59
4	C1-N2-C3-N4 58°; N2-C3-N4-O5 57°; C3-N4-O5-C6 123°; N4-O5-C6-C7 -169°; N2-C3-S9-C10 -173°	5.18
5	C1-N2-C3-N4 -166°; N2-C3-N4-O5 59°; C3-N4-O5-C6 105°; N4-O5-C6-C7 72°; N2-C3-S9-C10 72°; hydrogen bond N4-H···N12 2.07 Å	9.75

CN[C@H](NS(=O)(=O)[C@H]1N[C@H](C#N)SC[C@@]1(Cl)C(N)=O)[C@H](C)O

conformer	shape	ΔE (kJ/mol)
1	C1-N2-C3-N4 85°; N2-C3-N4-S5 101°; C3-N4-S5-O6 38°; N4-S5-C8-N9 -10°; C14-C15-C17-N18 -86°; S5 on C8 equatorial; C11 on C10 axial; Cl16 on C15 equatorial; C17 on C15 axial; hydrogen bond N9-H···N2 1.97 Å	0.00
2	C1-N2-C3-N4 74°; N2-C3-N4-S5 107°; C3-N4-S5-O6 20°; N4-S5-C8-N9 53°; C14-C15-C17-N18 -162°; S5 on C8 axial; C11 on C10 equatorial; Cl16 on C15 axial; C17 on C15 equatorial; hydrogen bond N9-H···N2 2.03 Å	11.75
3	C1-N2-C3-N4 74°; N2-C3-N4-S5 105°; C3-N4-S5-O6 21°; N4-S5-C8-N9 55°; C14-C15-C17-N18 5°; S5 on C8 axial; C11 on C10 equatorial; Cl16 on C15 axial; C17 on C15 equatorial; hydrogen bond N9-H···N2 2.05 Å	23.57

CN[C@H](NS(=O)(=O)[C@H]1N[C@@H](C#N)SC[C@@]1(Cl)C(N)=O)[C@H](C)O

conformer	shape	ΔE (kJ/mol)
1	C1-N2-C3-N4 -109°; N2-C3-N4-S5 -62°; C3-N4-S5-O6 -28°; N4-S5-C8-N9 -68°; C14-C15-C17-N18 -136°; hydrogen bond N2-H···O22 2.17 Å; hydrogen bond N4-H···O19 1.93 Å; hydrogen bond N9-H···N2 1.91 Å; hydrogen bond O22-H···O6 1.90 Å	0.00
2	C1-N2-C3-N4 -67°; N2-C3-N4-S5 173°; C3-N4-S5-O6 -15°; N4-S5-C8-N9 -85°; C14-C15-C17-N18 -156°; S5 on C8 axial; C11 on C10 axial; Cl16 on C15 axial; C17 on C15 equatorial; hydrogen bond N4-H···N12 2.19 Å; hydrogen bond O22-H···N2 2.24 Å	0.97
3	C1-N2-C3-N4 56°; N2-C3-N4-S5 87°; C3-N4-S5-O6 -37°; N4-S5-C8-N9 32°; C14-C15-C17-N18 24°; S5 on C8 axial; C11 on C10 axial; Cl16 on C15 axial; C17 on C15 equatorial; hydrogen bond N9-H···O22 2.03 Å; hydrogen bond N18-H···O7 2.27 Å	6.94
4	C1-N2-C3-N4 -154°; N2-C3-N4-S5 130°; C3-N4-S5-O6 31°; N4-S5-C8-N9 152°; C14-C15-C17-N18 21°; S5 on C8 axial; C11 on C10 axial; Cl16 on C15 axial; C17 on C15 equatorial; hydrogen bond N2-H···O19 2.10 Å; hydrogen bond O22-H···N2 2.26 Å	15.67
5	C1-N2-C3-N4 -111°; N2-C3-N4-S5 68°; C3-N4-S5-O6 176°; N4-S5-C8-N9 31°; C14-C15-C17-N18 28°; S5 on C8 axial; C11 on C10 axial; Cl16 on C15 axial; C17 on C15 equatorial; hydrogen bond N18-H···O6 2.24 Å	20.80